Computed conformers (gas phase, atoms numbered as in the SMILES, hydrogens last, ±0.1 kcal/mol):

C=C(C)/C(O)=C\C(=O)CC1CCC1

conformer	shape	energy above the lowest (kcal/mol)
1	C1-C2-C4-O5 -62°; C2-C4-O5-H19 0°; C4-C6-C7-O8 -3°; C6-C7-C9-C10 -175°; C7-C9-C10-C11 174°	0.00
2	C1-C2-C4-O5 -64°; C2-C4-O5-H19 1°; C4-C6-C7-O8 -1°; C6-C7-C9-C10 174°; C7-C9-C10-C11 -174°	0.04
3	C1-C2-C4-O5 59°; C2-C4-O5-H19 1°; C4-C6-C7-O8 7°; C6-C7-C9-C10 72°; C7-C9-C10-C11 62°	0.26
4	C1-C2-C4-O5 66°; C2-C4-O5-H19 -2°; C4-C6-C7-O8 -1°; C6-C7-C9-C10 -77°; C7-C9-C10-C11 -69°	0.99

COC(=O)OB(O)[C@H](OC)C(=O)n1nnc(N)n1

conformer	shape	energy above the lowest (kcal/mol)
1	C1-O2-C3-O4 0°; O2-C3-O5-B6 -177°; C3-O5-B6-O7 -3°; O5-B6-O7-H22 1°; O5-B6-C8-O9 88°; hydrogen bond O7-H···O4 1.89 Å	0.00
2	C1-O2-C3-O4 -1°; O2-C3-O5-B6 -178°; C3-O5-B6-O7 -8°; O5-B6-O7-H22 6°; O5-B6-C8-O9 -16°; hydrogen bond O7-H···O4 1.89 Å	1.02
3	C1-O2-C3-O4 7°; O2-C3-O5-B6 31°; C3-O5-B6-O7 -179°; O5-B6-O7-H22 -1°; O5-B6-C8-O9 166°	6.90
4	C1-O2-C3-O4 5°; O2-C3-O5-B6 29°; C3-O5-B6-O7 -171°; O5-B6-O7-H22 -179°; O5-B6-C8-O9 161°; hydrogen bond O7-H···O9 2.25 Å	7.49

O=[N+]([O-])c1ccc([C@H]2N[C@H]2C2CCC2)cc1

conformer	shape	energy above the lowest (kcal/mol)
1	O1-N2-C4-C5 -1°; C6-C7-C8-N9 -175°; N9-C10-C11-C12 -94°	0.00
2	O1-N2-C4-C5 1°; C6-C7-C8-N9 -174°; N9-C10-C11-C12 -99°	0.03
3	O1-N2-C4-C5 2°; C6-C7-C8-N9 -155°; N9-C10-C11-C12 26°	0.57
4	O1-N2-C4-C5 1°; C6-C7-C8-N9 -150°; N9-C10-C11-C12 -88°	2.69
5	O1-N2-C4-C5 179°; C6-C7-C8-N9 10°; N9-C10-C11-C12 -89°	2.77

O=[N+]([O-])c1ccc([C@H]2N[C@@H]2C2CCC2)cc1

conformer	shape	energy above the lowest (kcal/mol)
1	O1-N2-C4-C5 0°; C6-C7-C8-N9 167°; N9-C10-C11-C12 65°	0.00
2	O1-N2-C4-C5 0°; C6-C7-C8-N9 167°; N9-C10-C11-C12 -173°	0.65
3	O1-N2-C4-C5 0°; C6-C7-C8-N9 145°; N9-C10-C11-C12 93°	1.13
4	O1-N2-C4-C5 0°; C6-C7-C8-N9 89°; N9-C10-C11-C12 -38°	1.88
5	O1-N2-C4-C5 -1°; C6-C7-C8-N9 57°; N9-C10-C11-C12 -166°	2.65

C[C@H](CO)C[S@](C)=O

conformer	shape	energy above the lowest (kcal/mol)
1	C1-C2-C3-O4 165°; C2-C3-O4-H15 75°; C1-C2-C5-S6 -178°; C2-C5-S6-C7 48°; hydrogen bond O4-H···O8 1.78 Å	0.00
2	C1-C2-C3-O4 -173°; C2-C3-O4-H15 84°; C1-C2-C5-S6 72°; C2-C5-S6-C7 -175°; hydrogen bond O4-H···O8 1.93 Å	0.39
3	C1-C2-C3-O4 -74°; C2-C3-O4-H15 -86°; C1-C2-C5-S6 172°; C2-C5-S6-C7 51°; hydrogen bond O4-H···O8 1.93 Å	1.31
4	C1-C2-C3-O4 177°; C2-C3-O4-H15 -70°; C1-C2-C5-S6 -81°; C2-C5-S6-C7 178°	3.96
5	C1-C2-C3-O4 149°; C2-C3-O4-H15 34°; C1-C2-C5-S6 170°; C2-C5-S6-C7 159°; hydrogen bond O4-H···O8 1.94 Å	4.27

O[C@H](c1nnc2c(n1)CCCC2)[C@H]1CC[C@H](F)C1

conformer	shape	energy above the lowest (kcal/mol)
1	H19-O1-C2-C3 -1°; O1-C2-C3-N4 -3°; O1-C2-C13-C14 -55°; hydrogen bond O1-H···N4 1.98 Å	0.00
2	H19-O1-C2-C3 3°; O1-C2-C3-N4 -6°; O1-C2-C13-C14 -61°; hydrogen bond O1-H···N4 1.98 Å	1.37
3	H19-O1-C2-C3 22°; O1-C2-C3-N4 -24°; O1-C2-C13-C14 71°; hydrogen bond O1-H···N4 2.04 Å	1.77
4	H19-O1-C2-C3 27°; O1-C2-C3-N4 -27°; O1-C2-C13-C14 -172°; hydrogen bond O1-H···N4 2.07 Å	1.96
5	H19-O1-C2-C3 41°; O1-C2-C3-N4 143°; O1-C2-C13-C14 -175°; hydrogen bond O1-H···N8 2.21 Å	1.96